Calculated positions (Å), relaxed molecules. Atoms in the order of the SMILES, hydrogens last

Positions:
C1 -0.247 4.016 -2.360
C2 -0.094 2.530 -2.200
O3 0.460 1.811 -2.994
N4 -0.670 2.026 -1.034
C5 -0.613 0.707 -0.693
N6 -1.104 0.304 0.415
C7 -1.049 -1.076 0.621
O8 -1.346 -1.909 -0.207
C9 -0.585 -1.469 2.005
S10 1.143 -1.926 1.944
C11 1.134 -3.483 1.119
O12 1.803 -0.972 1.100
O13 1.580 -2.123 3.293
H14 -1.301 4.274 -2.449
H15 0.158 4.537 -1.493
H16 0.279 4.328 -3.254
H17 -1.116 2.649 -0.381
H18 -0.111 0.070 -1.416
H19 -0.625 -0.637 2.704
H20 -1.143 -2.323 2.384
H21 2.180 -3.737 0.966
H22 0.652 -4.216 1.759
H23 0.614 -3.381 0.171

Bonds of each atom but hydrogen, with their lengths:
C1: C2 1.502, H14 1.089, H15 1.090, H16 1.083
C2: C1 1.502, O3 1.206, N4 1.395
O3: C2 1.206
N4: C2 1.395, C5 1.364, H17 1.007
C5: N4 1.364, N6 1.277, H18 1.087
N6: C5 1.277, C7 1.396
C7: N6 1.396, O8 1.211, C9 1.512
O8: C7 1.211
C9: C7 1.512, S10 1.788, H19 1.087, H20 1.088
S10: C9 1.788, C11 1.762, O12 1.435, O13 1.432
C11: S10 1.762, H21 1.087, H22 1.086, H23 1.086
O12: S10 1.435
O13: S10 1.432

Double bonds: C2=O3, C5=N6, C7=O8, S10=O12, S10=O13

SMILES: CC(=O)N/C=N/C(=O)CS(C)(=O)=O


Positions:
C1 -3.198 1.963 -1.095
C2 -2.075 1.030 -0.747
C3 -0.823 1.457 -0.523
C4 0.408 0.711 -0.209
C5 0.831 -0.402 -0.938
C6 2.014 -1.052 -0.602
C7 2.803 -0.618 0.461
C8 4.058 -1.350 0.840
C9 2.389 0.510 1.171
C10 1.218 1.172 0.834
S11 -2.590 -0.673 -0.633
C12 -1.951 -1.258 0.907
O13 -4.019 -0.646 -0.507
O14 -1.994 -1.433 -1.694
H15 -3.661 1.675 -2.038
H16 -2.811 2.976 -1.189
H17 -3.979 1.938 -0.338
H18 -0.697 2.536 -0.554
H19 0.233 -0.760 -1.763
H20 2.328 -1.909 -1.184
H21 4.803 -0.669 1.247
H22 3.850 -2.103 1.602
H23 4.490 -1.860 -0.017
H24 2.996 0.878 1.987
H25 0.919 2.052 1.389
H26 -2.298 -2.287 0.975
H27 -0.866 -1.217 0.907
H28 -2.377 -0.659 1.708

Bonds of each atom but hydrogen, with their lengths:
C1: C2 1.501, H15 1.089, H16 1.088, H17 1.088
C2: C1 1.501, C3 1.342, S11 1.783
C3: C2 1.342, C4 1.473, H18 1.087
C4: C3 1.473, C5 1.396, C10 1.399
C5: C4 1.396, C6 1.391, H19 1.080
C6: C5 1.391, C7 1.393, H20 1.082
C7: C6 1.393, C8 1.501, C9 1.396
C8: C7 1.501, H21 1.088, H22 1.091, H23 1.087
C9: C7 1.396, C10 1.387, H24 1.082
C10: C4 1.399, C9 1.387, H25 1.083
S11: C2 1.783, C12 1.767, O13 1.435, O14 1.435
C12: S11 1.767, H26 1.088, H27 1.086, H28 1.087
O13: S11 1.435
O14: S11 1.435

Double bonds: C2=C3, S11=O13, S11=O14
Aromatic bonds: C4:C5, C4:C10, C5:C6, C6:C7, C7:C9, C9:C10

SMILES: C/C(=C/c1ccc(C)cc1)S(C)(=O)=O


Positions:
O1 2.562 -1.677 -0.688
C2 1.823 -0.850 -1.152
N3 1.356 -0.625 -2.418
C4 0.492 0.489 -2.063
S5 0.747 2.041 -2.942
C6 1.019 0.345 -0.604
C7 0.006 0.074 0.469
C8 -1.054 0.964 0.651
C9 -2.014 0.738 1.627
C10 -1.904 -0.389 2.432
Cl11 -3.098 -0.681 3.651
C12 -0.854 -1.282 2.276
C13 0.100 -1.046 1.291
H14 1.512 -1.101 -3.291
H15 -0.571 0.270 -2.160
H16 2.036 2.178 -2.606
H17 1.673 1.174 -0.336
H18 -1.133 1.842 0.022
H19 -2.837 1.423 1.768
H20 -0.786 -2.149 2.914
H21 0.923 -1.736 1.162

Bonds of each atom but hydrogen, with their lengths:
O1: C2 1.202
C2: O1 1.202, N3 1.368, C6 1.541
N3: C2 1.368, C4 1.454, H14 1.006
C4: N3 1.454, S5 1.802, C6 1.558, H15 1.090
S5: C4 1.802, H16 1.339
C6: C2 1.541, C4 1.558, C7 1.500, H17 1.089
C7: C6 1.500, C8 1.396, C13 1.392
C8: C7 1.396, C9 1.388, H18 1.083
C9: C8 1.388, C10 1.389, H19 1.080
C10: C9 1.389, Cl11 1.731, C12 1.387
Cl11: C10 1.731
C12: C10 1.387, C13 1.391, H20 1.079
C13: C7 1.392, C12 1.391, H21 1.082

Double bond: O1=C2
Aromatic bonds: C7:C8, C7:C13, C8:C9, C9:C10, C10:C12, C12:C13

SMILES: O=C1N[C@H](S)[C@H]1c1ccc(Cl)cc1